# Reaction thermochemistry (computed, isolated molecules, 298.15 K, machine-learned potential, ±0.8 kcal/mol)

reaction,type,reaction enthalpy (kcal/mol),ΔG (kcal/mol)
NC(=O)C1CCCCC1C(F)(F)F + ClCl (chlorine) → NC(=O)C1CCC(Cl)CC1C(F)(F)F + Cl (hydrogen chloride),chlorination of a saturated carbon,-31.0,-30.0